Calculated bond lengths and angles (isolated molecules, atoms numbered as in the SMILES, hydrogens last)

CN(C)/C=C\C=C/c1ccc(N)cc1:

bond,length (Å)
C1-N2,1.457
N2-C3,1.450
N2-C4,1.400
C4=C5,1.348
C5-C6,1.449
C6=C7,1.349
C7-C8,1.465
C8:C9,1.400
C9:C10,1.387
C10:C11,1.396
C11-N12,1.397
C11:C13,1.396
C13:C14,1.386
C14:C8,1.400
C1-H15,1.085
C1-H16,1.089
C1-H17,1.098
C3-H18,1.088
C3-H19,1.099
C3-H20,1.087
C4-H21,1.086
C5-H22,1.081
C6-H23,1.085
C7-H24,1.084
C9-H25,1.081
C10-H26,1.083
N12-H27,1.006
N12-H28,1.006
C13-H29,1.083
C14-H30,1.083

angle,value (degrees)
C1-N2-C3,111.2
C1-N2-C4,116.1
C3-N2-C4,113.4
N2-C4-C5,125.6
C4-C5-C6,124.4
C5-C6-C7,127.1
C6-C7-C8,127.9
C7-C8-C9,123.4
C7-C8-C14,119.3
C9-C8-C14,117.3
C8-C9-C10,121.3
C9-C10-C11,120.7
C10-C11-N12,120.7
C10-C11-C13,118.5

CCO[C@@H]1CC[C@@](O)(C(=O)O)[C@@H](CN)C1:

bond,length (Å)
C1-C2,1.517
C2-O3,1.417
O3-C4,1.426
C4-C5,1.518
C5-C6,1.523
C6-C7,1.530
C7-O8,1.427
C7-C9,1.539
C9=O10,1.204
C9-O11,1.336
C7-C12,1.539
C12-C13,1.525
C13-N14,1.474
C12-C15,1.529
C15-C4,1.524
C1-H16,1.088
C1-H17,1.089
C1-H18,1.090
C2-H19,1.095
C2-H20,1.089
C4-H21,1.095
C5-H22,1.090
C5-H23,1.091
C6-H24,1.090
C6-H25,1.091
O8-H26,0.979
O11-H27,0.975
C12-H28,1.096
C13-H29,1.094
C13-H30,1.091
N14-H31,1.011
N14-H32,1.012
C15-H33,1.090
C15-H34,1.093

angle,value (degrees)
C1-C2-O3,112.1
C2-O3-C4,113.8
O3-C4-C5,107.5
O3-C4-C15,110.7
C5-C4-C15,110.8
C4-C5-C6,110.9
C5-C6-C7,112.8
C6-C7-O8,106.7
C6-C7-C9,108.6
C6-C7-C12,110.4
O8-C7-C9,108.1
O8-C7-C12,110.7
C9-C7-C12,112.3
C7-C9-O10,124.5

CCO[C@@H]1CC[C@@](O)(C(=O)O)[C@H](CN)C1:

bond,length (Å)
C1-C2,1.510
C2-O3,1.416
O3-C4,1.420
C4-C5,1.521
C5-C6,1.524
C6-C7,1.529
C7-O8,1.425
C7-C9,1.536
C9=O10,1.202
C9-O11,1.337
C7-C12,1.537
C12-C13,1.527
C13-N14,1.475
C12-C15,1.528
C15-C4,1.524
C1-H16,1.089
C1-H17,1.088
C1-H18,1.088
C2-H19,1.095
C2-H20,1.094
C4-H21,1.094
C5-H22,1.091
C5-H23,1.091
C6-H24,1.091
C6-H25,1.091
O8-H26,0.981
O11-H27,0.974
C12-H28,1.093
C13-H29,1.093
C13-H30,1.090
N14-H31,1.011
N14-H32,1.011
C15-H33,1.092
C15-H34,1.092

angle,value (degrees)
C1-C2-O3,107.3
C2-O3-C4,116.5
O3-C4-C5,113.9
O3-C4-C15,112.6
C5-C4-C15,110.2
C4-C5-C6,110.0
C5-C6-C7,111.5
C6-C7-O8,107.7
C6-C7-C9,107.4
C6-C7-C12,110.7
O8-C7-C9,109.3
O8-C7-C12,112.2
C9-C7-C12,109.4
C7-C9-O10,123.3

CCO[C@@H]1CC[C@](O)(C(=O)O)[C@@H](CN)C1:

bond,length (Å)
C1-C2,1.510
C2-O3,1.412
O3-C4,1.422
C4-C5,1.517
C5-C6,1.522
C6-C7,1.538
C7-O8,1.415
C7-C9,1.519
C9=O10,1.206
C9-O11,1.341
C7-C12,1.539
C12-C13,1.521
C13-N14,1.460
C12-C15,1.528
C15-C4,1.524
C1-H16,1.088
C1-H17,1.089
C1-H18,1.088
C2-H19,1.095
C2-H20,1.097
C4-H21,1.097
C5-H22,1.090
C5-H23,1.090
C6-H24,1.091
C6-H25,1.089
O8-H26,0.966
O11-H27,0.965
C12-H28,1.094
C13-H29,1.097
C13-H30,1.090
N14-H31,1.012
N14-H32,1.010
C15-H33,1.093
C15-H34,1.091

angle,value (degrees)
C1-C2-O3,108.0
C2-O3-C4,114.2
O3-C4-C5,106.7
O3-C4-C15,112.2
C5-C4-C15,110.0
C4-C5-C6,110.8
C5-C6-C7,111.0
C6-C7-O8,109.7
C6-C7-C9,107.1
C6-C7-C12,110.1
O8-C7-C9,107.5
O8-C7-C12,109.0
C9-C7-C12,113.5
C7-C9-O10,122.9